# Computed conformers (isolated molecules, atoms numbered as in the SMILES, hydrogens last, machine-learned potential, ±0.004 eV)

## CC(=O)OCSCB(O)O

conformer	shape	ΔE (eV)
1	C1-C2-O4-C5 -175°; C2-O4-C5-S6 86°; O4-C5-S6-C7 70°; C5-S6-C7-B8 72°; S6-C7-B8-O9 -164°	0.000
2	C1-C2-O4-C5 -175°; C2-O4-C5-S6 84°; O4-C5-S6-C7 71°; C5-S6-C7-B8 160°; S6-C7-B8-O9 154°	0.039
3	C1-C2-O4-C5 -175°; C2-O4-C5-S6 85°; O4-C5-S6-C7 70°; C5-S6-C7-B8 70°; S6-C7-B8-O9 -161°	0.098

## CCC1=C[C@@H]1SC

conformer	shape	ΔE (eV)
1	C1-C2-C3-C4 -2°; C4-C5-S6-C7 -152°	0.000
2	C1-C2-C3-C4 119°; C4-C5-S6-C7 84°	0.002
3	C1-C2-C3-C4 -1°; C4-C5-S6-C7 82°	0.002
4	C1-C2-C3-C4 -130°; C4-C5-S6-C7 -150°	0.008
5	C1-C2-C3-C4 -129°; C4-C5-S6-C7 79°	0.012

## NCCC(=O)OCBr

conformer	shape	ΔE (eV)
1	H9-N1-C2-C3 -75°; N1-C2-C3-C4 65°; C2-C3-C4-O5 7°; C3-C4-O6-C7 -177°; C4-O6-C7-Br8 85°	0.000
2	H9-N1-C2-C3 -174°; N1-C2-C3-C4 55°; C2-C3-C4-O5 -125°; C3-C4-O6-C7 179°; C4-O6-C7-Br8 -86°	0.063
3	H9-N1-C2-C3 174°; N1-C2-C3-C4 -177°; C2-C3-C4-O5 2°; C3-C4-O6-C7 177°; C4-O6-C7-Br8 -85°	0.070
4	H9-N1-C2-C3 70°; N1-C2-C3-C4 -179°; C2-C3-C4-O5 100°; C3-C4-O6-C7 173°; C4-O6-C7-Br8 -85°	0.091
5	H9-N1-C2-C3 168°; N1-C2-C3-C4 66°; C2-C3-C4-O5 0°; C3-C4-O6-C7 180°; C4-O6-C7-Br8 177°	0.094

## C#CCC/C(=N/C)c1ccccc1

conformer	shape	ΔE (eV)
1	C2-C3-C4-C5 -59°; C3-C4-C5-N6 123°; C4-C5-C8-C9 -67°	0.000
2	C2-C3-C4-C5 179°; C3-C4-C5-N6 115°; C4-C5-C8-C9 -59°	0.012
3	C2-C3-C4-C5 -67°; C3-C4-C5-N6 -44°; C4-C5-C8-C9 -59°	0.013
4	C2-C3-C4-C5 71°; C3-C4-C5-N6 105°; C4-C5-C8-C9 119°	0.049

## C#CCC/C(=N\C)c1ccccc1

conformer	shape	ΔE (eV)
1	C2-C3-C4-C5 179°; C3-C4-C5-N6 95°; C4-C5-C8-C9 -177°	0.000
2	C2-C3-C4-C5 63°; C3-C4-C5-N6 -111°; C4-C5-C8-C9 22°	0.011
3	C2-C3-C4-C5 -63°; C3-C4-C5-N6 109°; C4-C5-C8-C9 157°	0.028

## NC[C@@H]1C[N@@]1OC(F)(F)F

conformer	shape	ΔE (eV)
1	H11-N1-C2-C3 178°; N1-C2-C3-C4 150°; C4-N5-O6-C7 -161°; N5-O6-C7-F8 62°	0.000
2	H11-N1-C2-C3 -176°; N1-C2-C3-C4 28°; C4-N5-O6-C7 -147°; N5-O6-C7-F8 61°	0.001
3	H11-N1-C2-C3 63°; N1-C2-C3-C4 146°; C4-N5-O6-C7 -165°; N5-O6-C7-F8 -59°	0.003
4	H11-N1-C2-C3 -175°; N1-C2-C3-C4 -89°; C4-N5-O6-C7 -150°; N5-O6-C7-F8 180°	0.061
5	H11-N1-C2-C3 57°; N1-C2-C3-C4 -85°; C4-N5-O6-C7 -145°; N5-O6-C7-F8 180°	0.062